One bond to hydrogen stretched or pressed: calculated positions (Å) and forces (eV/Å, ±0.009); atoms in the order of the SMILES, hydrogens last

molecule	bond	relaxed length (Å)	length (Å)	force on H, away from its neighbour (eV/Å)	energy above the relaxed shape (eV)
C=C(C)/C(CB(O)O)=N/O	C5–H17	1.09	0.96	6.53	0.38

C=C(C)/C(CB(O)O)=N/O:

C1: at (2.00, 0.22, -0.88); force (-0.01, 0.01, 0.05)
C2: at (0.88, -0.50, -1.05); force (0.00, -0.01, 0.00)
C3: at (0.60, -1.22, -2.34); force (-0.02, -0.01, -0.02)
C4: at (-0.14, -0.57, 0.01); force (-0.17, 0.00, -0.03)
C5: at (0.11, -0.04, 1.39); force (-6.09, 0.09, -1.22)
B6: at (-0.48, 1.41, 1.59); force (-0.09, -0.05, -0.03)
O7: at (-1.80, 1.68, 1.42); force (-0.04, 0.01, 0.00)
O8: at (0.36, 2.42, 1.94); force (0.02, -0.01, 0.01)
N9: at (-1.26, -1.08, -0.36); force (0.03, 0.00, 0.01)
O10: at (-2.21, -1.05, 0.69); force (-0.02, -0.02, -0.03)
H11: at (2.20, 0.77, 0.03); force (-0.01, -0.01, 0.01)
H12: at (2.73, 0.30, -1.67); force (0.01, 0.00, -0.01)
H13: at (-0.31, -0.84, -2.80); force (0.02, 0.00, 0.01)
H14: at (0.45, -2.28, -2.16); force (0.00, 0.01, 0.00)
H15: at (1.43, -1.08, -3.03); force (0.00, 0.00, 0.00)
H16: at (-0.39, -0.71, 2.10); force (-0.08, 0.02, -0.03)
H17: at (1.05, -0.06, 1.58); force (6.41, -0.06, 1.26)
H18: at (-2.29, 0.88, 1.19); force (0.02, 0.01, 0.00)
H19: at (-0.11, 3.25, 2.04); force (0.00, 0.00, 0.00)
H20: at (-2.96, -1.51, 0.29); force (0.02, 0.02, 0.01)